**Reaction thermochemistry, calculated (isolated molecules, 298.15 K, ±2 to 5 kJ/mol)**

reaction: type | heat of reaction (kJ/mol) | ΔG (kJ/mol)
COC(=O)C(C)CCN + ClCl (chlorine) ⇌ COC(=O)C(C)C(Cl)CN + Cl (hydrogen chloride): chlorination of a saturated carbon | -126 | -121
CN(C)C(N)(O)CC(F)F ⇌ CN(C)C(N)=CC(F)F + O (water): loss of water | 54 | 4
C=Cn1c(NC(=O)C2(C=O)CCNCS2)cc(OC(F)(F)F)c1Br + C (methane) ⇌ C=Cn1c(NC=O)cc(OC(F)(F)F)c1Br + CC1(C=O)CCNCS1: exchange of groups with methane | 27 | 11
CC(C)C(N)C(=O)OCO + C (methane) ⇌ CC(=O)OCO + CC(C)CN: exchange of groups with methane | 20 | 8
O=C(O)c1cccc2ccc(CO)cc12 + ClCl (chlorine) ⇌ O=C(O)c1cccc2c(Cl)cc(CO)cc12 + Cl (hydrogen chloride): chlorination of the aromatic ring | -120 | -118
O=C(Br)CC1CCC1 + C (methane) ⇌ CCC1CCC1 (ethylcyclobutane) + O=CBr: exchange of groups with methane | 51 | 43
CC(C)COC(=O)CO + ClCl (chlorine) ⇌ CC(C)(Cl)COC(=O)CO + Cl (hydrogen chloride): chlorination of a saturated carbon | -134 | -130